## Bonds broken and formed (computed, isolated molecules, 298.15 K, bond dissociation enthalpies in kJ/mol, ±3 kJ/mol)

CC(=O)NC1CCNc2nc3ccccc3nc2C1 + Cl -> CC(=O)NC1CCNc2nc3c(Cl)cccc3nc2C1 + [H][H]
Broken: C-H in CC(=O)NC1CCNc2nc3ccccc3nc2C1 477.2, Cl-H in Cl 431.1
Formed: C-Cl in CC(=O)NC1CCNc2nc3c(Cl)cccc3nc2C1 409.9, H-H in [H][H] 435.4
ΔH = 908.3 - 845.3 = 63.0 kJ/mol